Vibrations, computed (isolated molecules, harmonic)

**C#C[C@](C)(c1ccc2occc2c1Br)[C@@]12CC[C@H]1CNC[C@H]2CN, C20H23BrN2O**

Harmonic vibrations (cm^-1): 34, 45, 61, 99, 118, 128, 133, 152, 160, 172, 192, 194, 208, 224, 241, 251, 282, 287, 297, 317, 343, 349, 365, 395, 410, 418, 438, 444, 463, 510, 511, 526, 535, 568, 594, 604, 632, 634, 639, 653, 666, 684, 752, 752, 781, 796, 820, 829, 839, 848, 870, 880, 881, 905, 916, 918, 950, 953, 958, 965, 977, 1007, 1029, 1060, 1065, 1075, 1095, 1097, 1103, 1118, 1142, 1144, 1146, 1166, 1180, 1185, 1195, 1198, 1204, 1221, 1233, 1245, 1255, 1272, 1283, 1292, 1312, 1323, 1327, 1351, 1353, 1357, 1394, 1403, 1416, 1436, 1453, 1464, 1481, 1484, 1495, 1498, 1509, 1512, 1520, 1526, 1543, 1575, 1626, 1647, 1656, 2160, 2984, 3003, 3019, 3025, 3039, 3063, 3065, 3070, 3082, 3093, 3108, 3148, 3157, 3166, 3170, 3217, 3263, 3271, 3291, 3458, 3494, 3541, 3582
Zero-point energy: 246.9 kcal/mol
Entropy at 298.15 K (vibrations below 60 cm^-1 counted as 60): 625.1 J/(mol K)
Rotational constants (GHz): 0.363, 0.157, 0.127

**NCOCF, C2H6FNO**

Harmonic vibrations (cm^-1): 88, 140, 339, 425, 458, 598, 831, 921, 944, 998, 1152, 1168, 1202, 1287, 1334, 1403, 1423, 1448, 1509, 1537, 1685, 3036, 3050, 3143, 3148, 3533, 3620
Zero-point energy: 57.8 kcal/mol
Entropy at 298.15 K (vibrations below 60 cm^-1 counted as 60): 314.7 J/(mol K)
Rotational constants (GHz): 8.788, 3.853, 2.951

**Nc1ccc(-c2cc(Cl)[nH]n2)cc1, C9H8ClN3**

Harmonic vibrations (cm^-1): 13, 66, 100, 158, 252, 268, 279, 297, 375, 388, 412, 466, 476, 520, 525, 615, 649, 654, 655, 702, 742, 798, 827, 837, 852, 954, 958, 982, 1007, 1032, 1061, 1092, 1145, 1163, 1198, 1208, 1280, 1308, 1321, 1356, 1402, 1457, 1485, 1492, 1560, 1589, 1634, 1658, 1676, 3172, 3172, 3192, 3207, 3283, 3569, 3672, 3682
Zero-point energy: 99.9 kcal/mol
Entropy at 298.15 K (vibrations below 60 cm^-1 counted as 60): 435.1 J/(mol K)
Rotational constants (GHz): 2.951, 0.281, 0.257

**COc1nc(CCCn2cccc2)cc2ccccc12, C17H18N2O**

Harmonic vibrations (cm^-1): 20, 23, 45, 64, 83, 93, 123, 173, 188, 193, 213, 234, 280, 294, 335, 369, 384, 439, 443, 468, 499, 535, 566, 625, 628, 629, 642, 654, 686, 702, 712, 734, 767, 793, 803, 814, 836, 861, 880, 880, 888, 891, 900, 966, 982, 984, 1004, 1015, 1027, 1042, 1051, 1082, 1084, 1101, 1111, 1134, 1153, 1180, 1185, 1186, 1195, 1209, 1232, 1248, 1295, 1308, 1311, 1324, 1351, 1374, 1383, 1399, 1410, 1428, 1430, 1448, 1462, 1479, 1481, 1492, 1492, 1495, 1499, 1510, 1542, 1546, 1552, 1622, 1643, 1679, 3041, 3047, 3053, 3055, 3088, 3099, 3109, 3133, 3168, 3179, 3190, 3191, 3203, 3218, 3242, 3251, 3262, 3271
Zero-point energy: 199.2 kcal/mol
Entropy at 298.15 K (vibrations below 60 cm^-1 counted as 60): 555.8 J/(mol K)
Rotational constants (GHz): 0.556, 0.225, 0.172

**S[C@H]1C[C@H]1/C=C/c1ccc(Cl)cc1, C11H11ClS**

Harmonic vibrations (cm^-1): 15, 43, 60, 79, 159, 179, 222, 254, 265, 291, 340, 360, 412, 438, 461, 514, 548, 643, 678, 688, 720, 819, 828, 836, 838, 864, 882, 904, 940, 961, 980, 989, 1032, 1044, 1072, 1096, 1121, 1124, 1133, 1180, 1199, 1219, 1245, 1281, 1312, 1323, 1328, 1345, 1412, 1443, 1488, 1532, 1614, 1643, 1702, 2689, 3138, 3145, 3157, 3174, 3177, 3178, 3194, 3212, 3213, 3240
Zero-point energy: 116.7 kcal/mol
Entropy at 298.15 K (vibrations below 60 cm^-1 counted as 60): 474.9 J/(mol K)
Rotational constants (GHz): 1.820, 0.198, 0.186

**S[C@H]1C[C@H]1/C=C\c1ccc(Cl)cc1, C11H11ClS**

Harmonic vibrations (cm^-1): 16, 39, 69, 108, 146, 194, 202, 264, 277, 324, 346, 383, 412, 420, 481, 583, 603, 639, 681, 700, 724, 770, 801, 838, 844, 856, 872, 909, 945, 970, 986, 989, 1034, 1038, 1076, 1085, 1120, 1123, 1137, 1156, 1198, 1214, 1226, 1268, 1311, 1323, 1334, 1356, 1426, 1463, 1488, 1531, 1609, 1643, 1688, 2685, 3144, 3152, 3164, 3172, 3179, 3182, 3195, 3212, 3214, 3240
Zero-point energy: 116.9 kcal/mol
Entropy at 298.15 K (vibrations below 60 cm^-1 counted as 60): 468.5 J/(mol K)
Rotational constants (GHz): 1.502, 0.240, 0.226